Enthalpies of homolysis (computed, gas phase, 298.15 K, from a machine-learned potential, ±2 kJ/mol)

**O=CC1CC(=O)N(Cc2ccccc2)C1**

bond: radicals formed, enthalpy of homolysis (kJ/mol)
- C-C: formyl radical ([CH]=O) + O=C1C[CH]CN1Cc1ccccc1, 338.5
- C-N: O=CC1C[N]C(=O)C1 + benzyl radical ([CH2]c1ccccc1), 353.1
- C-H: O=CC1CC(=O)N([CH]c2ccccc2)C1 + hydrogen atom ([H]), 362.1
- C-H: O=C[C]1CC(=O)N(Cc2ccccc2)C1 + hydrogen atom ([H]), 366.8
- C-H: O=[C]C1CC(=O)N(Cc2ccccc2)C1 + hydrogen atom ([H]), 376.9
- C-H: O=CC1[CH]N(Cc2ccccc2)C(=O)C1 + hydrogen atom ([H]), 387.1
- C-H: O=CC1[CH]C(=O)N(Cc2ccccc2)C1 + hydrogen atom ([H]), 399.8
- C-C: [CH2]N1CC(C=O)CC1=O + phenyl radical ([c]1ccccc1), 404.1
- C-H: O=CC1CC(=O)N(Cc2c[c]ccc2)C1 + hydrogen atom ([H]), 471.1
- C-H: O=CC1CC(=O)N(Cc2[c]cccc2)C1 + hydrogen atom ([H]), 471.2
- C-H: O=CC1CC(=O)N(Cc2cc[c]cc2)C1 + hydrogen atom ([H]), 472.1

**O=CC1CC(=O)N(Cl)C1**

- Cl-N: O=CC1C[N]C(=O)C1 + chlorine atom ([Cl]), 266.2
- C-C: formyl radical ([CH]=O) + O=C1C[CH]CN1Cl, 337.1
- C-H: O=C[C]1CC(=O)N(Cl)C1 + hydrogen atom ([H]), 369.4
- C-H: O=[C]C1CC(=O)N(Cl)C1 + hydrogen atom ([H]), 377.7
- C-H: O=CC1[CH]N(Cl)C(=O)C1 + hydrogen atom ([H]), 394.4
- C-H: O=CC1[CH]C(=O)N(Cl)C1 + hydrogen atom ([H]), 400.0